Geometry, computed (isolated molecules, Å, at the energy minimum)

19
C6H6N2O5
C -0.9631 0.5673 0.3734
C 0.8862 -0.8978 0.0963
H -3.4460 1.5530 -1.4990
O 2.6749 -2.4257 0.1709
O 2.4229 -1.0506 1.9355
H -3.3170 2.5756 1.0344
C -2.6953 1.8783 0.5073
C 2.0744 -1.4559 0.8643
H 0.2924 -1.6816 -0.3678
N 0.1411 -0.0610 0.9240
O -1.6182 1.3972 1.2092
H 3.4490 -2.7055 0.6769
C -1.5712 0.4877 -0.8378
O 1.4113 -0.7008 -2.2110
N 1.5052 -0.1534 -1.1282
C -2.7171 1.3508 -0.7352
H -1.2490 -0.0792 -1.6931
O 2.0322 0.9173 -0.8959
H 0.6871 0.4843 1.5758
SMILES: O=C(O)[C@@H](Nc1ccco1)[N+](=O)[O-]

27
C11H12N2O2
N 1.7132 -0.0953 1.3117
H 3.8831 -1.1986 1.9929
C -0.3807 0.4630 0.0597
C -1.4080 1.4012 -0.2127
C 0.4820 1.9121 1.7435
H 2.9981 -2.6487 2.5028
C -2.0538 -1.3593 -2.6200
C 3.1919 -1.9740 1.6717
H 1.2134 2.1272 2.5127
C 1.8689 -1.4402 1.1800
C -0.5336 2.8420 1.4812
H 3.6457 -2.5537 0.8721
H 2.4657 0.3864 1.7714
O -1.0215 -1.6820 -3.5423
H -0.6960 -0.8596 -3.9147
C -2.1831 0.8511 -1.2823
H -3.0432 1.2938 -1.7551
H -0.5654 3.7570 2.0549
H -2.9414 -0.9778 -3.1296
O 1.0256 -2.1880 0.7097
N -0.5275 -0.5823 -0.8118
C -1.6286 -0.3597 -1.6020
C -1.4784 2.6024 0.5030
H -2.3183 -2.3040 -2.1462
C 0.5879 0.7206 1.0390
H -0.0429 -1.4592 -0.6801
H -2.2530 3.3255 0.2909
SMILES: CC(=O)Nc1cccc2cc(CO)[nH]c12

36
C15H15BrN2O3
C 1.5694 0.8992 -1.9215
H 2.1736 -1.0733 3.1174
N 3.2625 -0.4379 -2.4978
H 2.0615 0.4217 1.1229
H -3.9541 -0.9609 1.4822
H 1.8203 -1.9802 1.6555
H 0.8195 0.8344 2.3019
C 0.1443 -1.7671 2.9855
C -1.2237 -0.6750 1.1647
H -4.3654 -1.2700 -0.2269
C 1.7470 2.4590 -3.7894
C -0.2288 1.2119 -0.1018
H -1.8923 -2.2620 2.4732
H -0.7431 3.2815 -1.6262
H 2.2280 2.7669 -4.7054
C 0.6854 3.1548 -3.2370
H 0.3230 -2.7103 3.5001
C 1.1486 0.0627 1.5998
N 3.2001 0.4392 -3.3704
H -3.5156 -2.4954 0.7303
H -0.2122 -1.0483 3.7315
C 1.4200 -1.2363 2.3467
C -2.3054 -0.8574 0.1060
C 2.1708 1.3292 -3.0978
O -0.9982 1.9997 0.4123
C 0.4953 1.5925 -1.3508
C -0.9797 -1.9418 1.9784
C -3.6260 -1.4250 0.5522
O 2.2055 -0.1964 -1.4954
H -1.6103 0.0701 1.8720
H 0.3083 4.0393 -3.7281
C 0.0538 -0.1294 0.5401
O -2.1011 -0.5396 -1.0443
C 0.0849 2.7270 -2.0450
Br -0.5692 -3.4504 0.7800
H 0.4035 -0.8323 -0.2147
SMILES: CC(=O)[C@@H]1[C@@H](C(=O)c2cccc3nnoc23)CCC[C@@H]1Br

36
C15H15BrN2O3
H 1.4572 -3.4070 -1.3871
C -0.5889 0.0310 0.9818
C -1.2569 1.3682 1.0302
H 2.4980 0.6101 -2.4626
C 1.6705 -0.0222 -2.1408
C 1.0705 -2.3977 -1.5102
H -2.1593 3.6584 3.3998
C 1.1254 0.4795 -0.8081
H 0.1889 -3.2092 2.3293
O 2.4097 -1.5284 1.0972
Br -0.3328 -2.6334 -2.8719
C -2.5525 3.9186 1.3141
H 1.9190 0.4990 -0.0624
H 2.5096 -1.8310 -2.9919
O -1.7575 1.7478 -1.3653
C -2.0620 3.2329 2.4123
H 2.9784 -1.5132 -1.3215
C -2.3859 3.3041 0.0779
C 1.1021 -3.4023 1.7675
C 0.4242 -1.9109 -0.2086
C 2.1494 -1.4641 -2.0318
H -0.8006 -0.3978 -1.0744
H -1.0691 1.4612 3.1347
C -0.0041 -0.4459 -0.3246
C -1.7565 2.0743 -0.0707
N -2.4401 2.8738 -2.0404
H 0.8923 0.0506 -2.9036
O -0.5165 -0.6337 1.9978
C -1.4377 1.9866 2.2648
N -2.7690 3.7132 -1.1919
H 1.9239 -3.6056 2.4467
H -0.4625 -2.5163 -0.0190
H 0.9181 -4.2675 1.1281
H -3.0399 4.8777 1.4006
C 1.4111 -2.1941 0.9283
H 0.7434 1.4933 -0.9244
SMILES: CC(=O)[C@H]1[C@@H](C(=O)c2cccc3nnoc23)CCC[C@@H]1Br

41
C16H20N2O3
N -1.8481 -0.4939 0.1316
H -2.3003 1.8173 -2.1787
H -2.2325 -2.5192 1.8327
C 0.2674 2.7139 -1.9606
H -0.7979 -3.6336 -0.6249
C -0.8755 -1.1545 2.8230
H 1.8287 3.6440 -0.8964
H 0.6256 0.9748 1.7130
H -1.9646 -2.5667 -1.4634
C 1.2740 3.5765 -1.8208
O -1.3753 0.6261 0.2650
C 1.4921 -0.5946 0.5972
H -1.4743 -0.2556 2.6570
C 1.2639 0.1115 1.9165
C -1.9220 2.1216 -3.1463
H 1.1967 -1.6732 3.1061
C -0.5235 2.6132 -3.1975
H -0.5572 -3.0741 1.8867
C -0.1467 -0.7894 -2.4013
H 2.2720 -0.1768 -0.0330
H 0.6782 -0.2154 3.9235
O -3.0211 -0.7269 -0.1074
C -0.5015 0.1936 -3.0064
H -1.2103 -1.5651 3.7771
C 0.5982 -0.7679 2.9848
H 3.2669 -0.2383 2.6646
H -2.6474 2.4942 -3.8537
C 0.2073 -1.8725 -1.4972
C -1.0397 -2.6087 -0.8981
C -0.9506 -1.6981 0.3462
C -1.1929 -2.1983 1.7504
H -0.0098 2.0506 -1.1500
H 3.1117 1.2411 1.7151
H 2.4807 1.1794 3.3611
C 2.6105 0.6053 2.4448
O 1.5215 -2.0437 0.6514
H -0.2568 3.3034 -3.9866
H 1.5626 4.2401 -2.6252
N -0.8796 1.2686 -3.7419
C 0.4804 -1.3937 -0.0632
H 0.9894 -2.5152 -1.8954
SMILES: C=C[C@@H]1CN1C#C[C@@H]1C[C@@]2([N+](=O)[O-])CCC[C@@H](C)[C@H]3O[C@]132

41
C16H20N2O3
H 0.4426 -1.3301 -4.0257
H -2.0629 1.7584 -2.5705
C -1.1838 3.4394 2.1320
H 3.0411 2.4813 3.4982
C -1.9726 -0.2199 -1.7151
C 0.8470 -2.0972 -2.0835
H -2.4118 -0.5571 0.4169
O -1.5637 -2.3124 -0.4299
H -1.3718 4.0558 3.0013
H -1.8732 3.5216 1.3045
C 2.2366 2.0985 2.8883
H 0.2933 -3.0345 -2.1477
H 2.2552 -2.5022 0.9089
C 1.2397 -2.6001 0.5397
H 0.0389 2.0005 1.2049
H 2.4771 1.8611 1.8600
C -0.1358 2.6172 2.0782
H 0.6629 3.1432 4.0307
H -1.7424 -1.9470 -2.9657
H -3.0505 -0.3266 -1.8807
C 0.5353 -0.8804 2.2631
H 1.8762 -2.2885 -2.3892
H -1.6680 -0.4101 -3.7977
C -0.4980 -1.5010 0.0551
O 2.9028 -0.5863 -0.6275
H -2.1706 1.7407 -0.8119
C 0.2025 -1.0504 -2.9989
C -1.7405 -0.8792 -0.3748
C -1.6808 1.2777 -1.6702
H -0.5501 -2.6705 1.9161
N 1.6980 -0.4223 -0.5347
O 1.1528 0.6642 -0.4138
C 0.8386 2.5046 3.1754
H -0.6168 1.4804 -1.5923
H 1.0139 -3.6347 0.2918
C 0.8452 -1.6736 -0.6346
C 0.0925 -1.9617 1.3980
C -1.3241 -0.9412 -2.9068
N 1.3424 1.1606 3.5873
H 0.6679 -0.0746 -2.8416
C 0.9149 0.0966 2.8626
SMILES: C=C[C@@H]1CN1C#C[C@@H]1C[C@@]2([N+](=O)[O-])CCC[C@H](C)[C@H]3O[C@]132